Torsional energies of O=Cc1ccccn1, computed (gas phase, the rest relaxed at each angle, atoms numbered as in the SMILES, hydrogens last, ±0.1 kcal/mol)

O1-C2-C3-C4 angle (degrees)  relative energy (kcal/mol)
-165                         4.6
-150                         5.3
-135                         6.4
-120                         7.7
-105                         8.6
-90                          8.5
-75                          7.1
-60                          5.2
-45                          3.1
-30                          1.4
-15                          0.4
0                            0.0
15                           0.4
30                           1.4
45                           3.1
60                           5.2
75                           7.1
90                           8.5
105                          8.6
120                          7.7
135                          6.4
150                          5.3
165                          4.6
180                          4.4